# Computed heats of reaction (isolated molecules, 298.15 K, machine-learned potential, ±0.8 kcal/mol)

reaction: reaction enthalpy (kcal/mol)
- N#CC1CCC(c2ccc([N+](=O)[O-])cc2Cl)C1 + Cl → N#CC1CCC(c2ccc([N+](=O)[O-])cc2)C1 + ClCl: 27.7
- N#CC1CCC(c2ccc([N+](=O)[O-])cc2[N+](=O)[O-])C1 + O → N#CC1CCC(c2ccc([N+](=O)[O-])cc2)C1 + O[N+](=O)[O-]: 25.1
- NC(=O)CC1CCC(S)C1 → N#CCC1CCC(S)C1 + O: 16.4
- N#CCC1CCC(S)(Cl)C1 + Cl → N#CCC1CCC(S)C1 + ClCl: 30.4